# Bonds broken and formed (calculated, isolated molecules, 298.15 K, bond dissociation enthalpies in kJ/mol, from a machine-learned potential, ±3 kJ/mol)

c1ccc(-c2coc(-c3ccccc3)n2)cc1 + ClCl → Clc1ccc(-c2coc(-c3ccccc3)n2)cc1 + Cl; broken C-H in c1ccc(-c2coc(-c3ccccc3)n2)cc1 472.6, Cl-Cl in ClCl 242.0; formed C-Cl in Clc1ccc(-c2coc(-c3ccccc3)n2)cc1 406.8, H-Cl in Cl 431.1; ΔH 714.6 - 837.9 = -123.3 kJ/mol

c1ccc(-c2ncco2)cc1 + ClCl → Clc1ccccc1 + Clc1ncco1; broken C-C in c1ccc(-c2ncco2)cc1 535.5, Cl-Cl in ClCl 242.0; formed C-Cl in Clc1ccccc1 405.4, C-Cl in Clc1ncco1 416.4; ΔH 777.5 - 821.8 = -44.3 kJ/mol

c1ccc(Cc2nc(-c3ccccc3)co2)cc1 + [H][H] → Cc1nc(-c2ccccc2)co1 + c1ccccc1; broken C-C in c1ccc(Cc2nc(-c3ccccc3)co2)cc1 378.0, H-H in [H][H] 435.4; formed C-H in Cc1nc(-c2ccccc2)co1 377.8, C-H in c1ccccc1 471.0; ΔH 813.4 - 848.8 = -35.4 kJ/mol